## Calculated tautomers (isolated molecules, 298.15 K, ±0.4 to 1 kcal/mol)

tautomer A: tautomer B; ΔH (A to B) (kcal/mol); ΔG (A to B) (kcal/mol)
COC1CCC1C(N)=O: COC1CCC1=C(N)O; 23.7; 23.9
COC1CCC1C(N)=O: COC1CCC1C(=N)O; 12.3; 12.8
CN(C1OCSC(NCc2nnn[nH]2)C1C(F)(F)F)[Si](C)(C)C: CN(C1OCSC(NCc2nn[nH]n2)C1C(F)(F)F)[Si](C)(C)C; 3.7; 3.7
C=NC(=O)CC(=O)OC: C=NC(=O)C=C(O)OC; 7.4; 8.7
C=NC(=O)CC(=O)OC: C=NC(O)=CC(=O)OC; 0.8; 2.1
NC(=O)CNC(=O)c1cccc(N)c1: NC(=O)CN=C(O)c1cccc(N)c1; 12.2; 12.6
NC(=O)CNC(=O)c1cccc(N)c1: NC(O)=CNC(=O)c1cccc(N)c1; 20.4; 20.7
NC(=O)CNC(=O)c1cccc(N)c1: NC(O)=CN=C(O)c1cccc(N)c1; 30.8; 30.7
NC(=O)CNC(=O)c1cccc(N)c1: N=C(O)CN=C(O)c1cccc(N)c1; 26.2; 25.9
O=C(O)c1ccc2cccc(S)c2c1: O=C(O)C1C=CC2=CC=CC(=S)C2=C1; 39.2; 39.0
O=C(O)c1ccc2cccc(S)c2c1: O=C(O)c1ccc2c(c1)C(=S)C=CC2; 15.0; 15.0
O=C(O)c1ccc2cccc(S)c2c1: OC(O)=c1ccc2c(c1)C(=S)C=CC=2; 42.3; 42.5
NC(=O)C(O)C(=O)CF: NC(O)C(=O)C(=O)CF; 22.9; 21.7
NC(=O)C(O)C(=O)CF: NC(=O)C(O)C(O)=CF; 9.3; 9.3
NC(=O)C(O)C(=O)CF: NC(O)=C(O)C(O)=CF; 30.6; 30.3
NC(=O)C(O)C(=O)CF: NC(O)C(=O)C(O)=CF; 23.3; 23.3